Enthalpies of isomers of C9H12O2, computed (gas phase, 298.15 K, from a machine-learned potential, ±0.9 kJ/mol)

{"isomer": "CC#CC[C@@H](CC=O)[C@@H]1CO1", "delta_h_relative_to_the_lowest_isomer_listed_kj_per_mol": 2}
{"isomer": "CC#CC[C@@H](CC=O)[C@H]1CO1", "delta_h_relative_to_the_lowest_isomer_listed_kj_per_mol": 0}